Conformers, calculated (gas phase, atoms numbered as in the SMILES, hydrogens last, from a machine-learned potential, ±0.004 eV)

**CC(C)(C)CC(=O)/C=C/CC1CC1**

conformer: shape | ΔE (eV)
- 1: C1-C2-C5-C6 64°; C2-C5-C6-O7 -86°; C5-C6-C8-C9 -178°; C8-C9-C10-C11 4°; C9-C10-C11-C12 -153° | 0.000
- 2: C1-C2-C5-C6 61°; C2-C5-C6-O7 0°; C5-C6-C8-C9 179°; C8-C9-C10-C11 -4°; C9-C10-C11-C12 84° | 0.003
- 3: C1-C2-C5-C6 -178°; C2-C5-C6-O7 -80°; C5-C6-C8-C9 3°; C8-C9-C10-C11 116°; C9-C10-C11-C12 -151° | 0.009
- 4: C1-C2-C5-C6 -61°; C2-C5-C6-O7 0°; C5-C6-C8-C9 0°; C8-C9-C10-C11 -4°; C9-C10-C11-C12 84° | 0.010
- 5: C1-C2-C5-C6 -60°; C2-C5-C6-O7 -79°; C5-C6-C8-C9 0°; C8-C9-C10-C11 1°; C9-C10-C11-C12 -153° | 0.011

**CC(C)(C)CC(=O)/C=C\CC1CC1**

- 1: C1-C2-C5-C6 -63°; C2-C5-C6-O7 84°; C5-C6-C8-C9 176°; C8-C9-C10-C11 -103°; C9-C10-C11-C12 152° | 0.000
- 2: C1-C2-C5-C6 -177°; C2-C5-C6-O7 -85°; C5-C6-C8-C9 -160°; C8-C9-C10-C11 -109°; C9-C10-C11-C12 153° | 0.004
- 3: C1-C2-C5-C6 -179°; C2-C5-C6-O7 -87°; C5-C6-C8-C9 -164°; C8-C9-C10-C11 134°; C9-C10-C11-C12 -84° | 0.012
- 4: C1-C2-C5-C6 60°; C2-C5-C6-O7 4°; C5-C6-C8-C9 160°; C8-C9-C10-C11 100°; C9-C10-C11-C12 81° | 0.013
- 5: C1-C2-C5-C6 -58°; C2-C5-C6-O7 -83°; C5-C6-C8-C9 160°; C8-C9-C10-C11 -136°; C9-C10-C11-C12 -81° | 0.016

**CC(C)(C)CC(=O)/C=C/CCc1ccccc1**

- 1: C1-C2-C5-C6 173°; C2-C5-C6-O7 -96°; C5-C6-C8-C9 -170°; C8-C9-C10-C11 -112°; C9-C10-C11-C12 62° | 0.000
- 2: C1-C2-C5-C6 179°; C2-C5-C6-O7 -92°; C5-C6-C8-C9 -173°; C8-C9-C10-C11 -112°; C9-C10-C11-C12 61° | 0.002
- 3: C1-C2-C5-C6 63°; C2-C5-C6-O7 -80°; C5-C6-C8-C9 7°; C8-C9-C10-C11 126°; C9-C10-C11-C12 -55° | 0.042
- 4: C1-C2-C5-C6 -179°; C2-C5-C6-O7 -81°; C5-C6-C8-C9 2°; C8-C9-C10-C11 -119°; C9-C10-C11-C12 -59° | 0.043
- 5: C1-C2-C5-C6 -179°; C2-C5-C6-O7 -91°; C5-C6-C8-C9 -178°; C8-C9-C10-C11 -3°; C9-C10-C11-C12 -63° | 0.053

**CC(C)(C)CC(=O)/C=C\CS**

- 1: C1-C2-C5-C6 57°; C2-C5-C6-O7 83°; C5-C6-C8-C9 -162°; C8-C9-C10-S11 -94°; C9-C10-S11-H27 71° | 0.000
- 2: C1-C2-C5-C6 -63°; C2-C5-C6-O7 -89°; C5-C6-C8-C9 -163°; C8-C9-C10-S11 -93°; C9-C10-S11-H27 71° | 0.004
- 3: C1-C2-C5-C6 179°; C2-C5-C6-O7 4°; C5-C6-C8-C9 162°; C8-C9-C10-S11 94°; C9-C10-S11-H27 -70° | 0.005
- 4: C1-C2-C5-C6 -176°; C2-C5-C6-O7 -83°; C5-C6-C8-C9 -160°; C8-C9-C10-S11 -94°; C9-C10-S11-H27 71° | 0.006
- 5: C1-C2-C5-C6 -61°; C2-C5-C6-O7 -87°; C5-C6-C8-C9 -169°; C8-C9-C10-S11 116°; C9-C10-S11-H27 -65° | 0.037

**CC(C)(C)CC(=O)/C=C/CS(C)(=O)=O**

- 1: C1-C2-C5-C6 -179°; C2-C5-C6-O7 -80°; C5-C6-C8-C9 2°; C8-C9-C10-S11 -121°; C9-C10-S11-C12 67° | 0.000
- 2: C1-C2-C5-C6 -180°; C2-C5-C6-O7 1°; C5-C6-C8-C9 0°; C8-C9-C10-S11 118°; C9-C10-S11-C12 -66° | 0.002
- 3: C1-C2-C5-C6 63°; C2-C5-C6-O7 93°; C5-C6-C8-C9 172°; C8-C9-C10-S11 82°; C9-C10-S11-C12 58° | 0.019
- 4: C1-C2-C5-C6 -60°; C2-C5-C6-O7 -88°; C5-C6-C8-C9 -178°; C8-C9-C10-S11 -118°; C9-C10-S11-C12 61° | 0.024
- 5: C1-C2-C5-C6 -62°; C2-C5-C6-O7 2°; C5-C6-C8-C9 -179°; C8-C9-C10-S11 -117°; C9-C10-S11-C12 63° | 0.031

**CC(C)(C)CC(=O)/C=C\CS(C)(=O)=O**

- 1: C1-C2-C5-C6 -177°; C2-C5-C6-O7 -84°; C5-C6-C8-C9 168°; C8-C9-C10-S11 105°; C9-C10-S11-C12 -69° | 0.000
- 2: C1-C2-C5-C6 -58°; C2-C5-C6-O7 -82°; C5-C6-C8-C9 162°; C8-C9-C10-S11 107°; C9-C10-S11-C12 -69° | 0.000
- 3: C1-C2-C5-C6 177°; C2-C5-C6-O7 -93°; C5-C6-C8-C9 -163°; C8-C9-C10-S11 -107°; C9-C10-S11-C12 69° | 0.006
- 4: C1-C2-C5-C6 -61°; C2-C5-C6-O7 -1°; C5-C6-C8-C9 -161°; C8-C9-C10-S11 -108°; C9-C10-S11-C12 68° | 0.008